Conformers of CC(C)(C)c1ccnc([N+](=O)[O-])c1, calculated (isolated molecules, atoms numbered as in the SMILES, hydrogens last, machine-learned potential, ±0.4 kJ/mol)

conformer	shape	energy above the lowest (kJ/mol)
1	C1-C2-C5-C6 0°; N8-C9-N10-O11 1°	0.0
2	C1-C2-C5-C6 -180°; N8-C9-N10-O11 -180°	0.1